# Bond lengths and angles, calculated (isolated molecules, atoms numbered as in the SMILES, hydrogens last)

## CO[C@H]1SC[C@H](N(C)COc2cc(N(C)CN)sn2)S1

bond: length (Å)
C1-O2: 1.418
O2-C3: 1.400
C3-S4: 1.811
S4-C5: 1.805
C5-C6: 1.528
C6-N7: 1.437
N7-C8: 1.456
N7-C9: 1.436
C9-O10: 1.431
O10-C11: 1.341
C11:C12: 1.422
C12:C13: 1.372
C13-N14: 1.370
N14-C15: 1.449
N14-C16: 1.460
C16-N17: 1.444
C13:S18: 1.737
S18:N19: 1.662
C6-S20: 1.866
S20-C3: 1.801
N19:C11: 1.308

angle: value (degrees)
C1-O2-C3: 112.1
O2-C3-S4: 114.0
O2-C3-S20: 108.7
S4-C3-S20: 108.5
C3-S4-C5: 93.2
S4-C5-C6: 111.5
C5-C6-N7: 115.0
C5-C6-S20: 107.4
N7-C6-S20: 114.8
C6-N7-C8: 112.0
C6-N7-C9: 115.6
C8-N7-C9: 111.6
N7-C9-O10: 105.9
C9-O10-C11: 114.7

## CO[C@H]1SC[C@@H](N(C)COc2cc(N(C)CN)sn2)S1

bond: length (Å)
C1-O2: 1.418
O2-C3: 1.401
C3-S4: 1.821
S4-C5: 1.797
C5-C6: 1.521
C6-N7: 1.430
N7-C8: 1.453
N7-C9: 1.428
C9-O10: 1.434
O10-C11: 1.345
C11:C12: 1.421
C12:C13: 1.372
C13-N14: 1.370
N14-C15: 1.449
N14-C16: 1.460
C16-N17: 1.444
C13:S18: 1.736
S18:N19: 1.662
C6-S20: 1.869
S20-C3: 1.799
N19:C11: 1.309

angle: value (degrees)
C1-O2-C3: 112.2
O2-C3-S4: 113.7
O2-C3-S20: 109.1
S4-C3-S20: 107.7
C3-S4-C5: 92.3
S4-C5-C6: 108.3
C5-C6-N7: 113.1
C5-C6-S20: 107.2
N7-C6-S20: 113.8
C6-N7-C8: 118.2
C6-N7-C9: 115.6
C8-N7-C9: 113.7
N7-C9-O10: 111.4
C9-O10-C11: 115.1

## CO[C@H]1SC[C@](N)(CC(C)C)S1

bond: length (Å)
C1-O2: 1.418
O2-C3: 1.406
C3-S4: 1.837
S4-C5: 1.812
C5-C6: 1.525
C6-N7: 1.441
C6-C8: 1.532
C8-C9: 1.529
C9-C10: 1.524
C9-C11: 1.525
C6-S12: 1.862
S12-C3: 1.788

angle: value (degrees)
C1-O2-C3: 111.9
O2-C3-S4: 112.1
O2-C3-S12: 110.2
S4-C3-S12: 108.6
C3-S4-C5: 97.0
S4-C5-C6: 110.7
C5-C6-N7: 109.5
C5-C6-C8: 108.9
C5-C6-S12: 103.0
N7-C6-C8: 110.7
N7-C6-S12: 114.5
C8-C6-S12: 109.9
C6-C8-C9: 118.0
C8-C9-C10: 113.5